## Molecules in contact, calculated (gas phase, best geometry found, against the relaxed molecules far apart, ±0.4 kJ/mol)

pair	energy gained on contact (kJ/mol)
C=CC(O)C=C with ethylene, C=C	14